Conformers, computed (gas phase, atoms numbered as in the SMILES, hydrogens last, machine-learned potential, ±0.4 kJ/mol)

CC(=O)/C=C\[C@@H](C=O)C(F)(F)F:

| conformer | shape | relative energy (kJ/mol) |
| --- | --- | --- |
| 1 | C1-C2-C4-C5 -180°; C4-C5-C6-C7 72°; C5-C6-C7-O8 6°; C5-C6-C9-F10 178° | 0.00 |
| 2 | C1-C2-C4-C5 -179°; C4-C5-C6-C7 137°; C5-C6-C7-O8 -9°; C5-C6-C9-F10 -61° | 1.24 |
| 3 | C1-C2-C4-C5 -173°; C4-C5-C6-C7 132°; C5-C6-C7-O8 -12°; C5-C6-C9-F10 179° | 1.40 |
| 4 | C1-C2-C4-C5 175°; C4-C5-C6-C7 125°; C5-C6-C7-O8 -9°; C5-C6-C9-F10 60° | 1.46 |
| 5 | C1-C2-C4-C5 176°; C4-C5-C6-C7 -39°; C5-C6-C7-O8 -57°; C5-C6-C9-F10 -62° | 10.74 |

CC(=O)/C=C/[C@@H](C=O)CC(C)=O:

| conformer | shape | relative energy (kJ/mol) |
| --- | --- | --- |
| 1 | C1-C2-C4-C5 2°; C4-C5-C6-C7 120°; C5-C6-C7-O8 82°; C5-C6-C9-C10 178°; C6-C9-C10-C11 -179° | 0.00 |
| 2 | C1-C2-C4-C5 179°; C4-C5-C6-C7 108°; C5-C6-C7-O8 114°; C5-C6-C9-C10 174°; C6-C9-C10-C11 158° | 0.82 |
| 3 | C1-C2-C4-C5 0°; C4-C5-C6-C7 107°; C5-C6-C7-O8 141°; C5-C6-C9-C10 -67°; C6-C9-C10-C11 -160° | 1.51 |
| 4 | C1-C2-C4-C5 0°; C4-C5-C6-C7 -27°; C5-C6-C7-O8 129°; C5-C6-C9-C10 67°; C6-C9-C10-C11 -175° | 2.69 |

CC(=O)/C=C\[C@@H](C=O)CC(C)=O:

| conformer | shape | relative energy (kJ/mol) |
| --- | --- | --- |
| 1 | C1-C2-C4-C5 168°; C4-C5-C6-C7 79°; C5-C6-C7-O8 138°; C5-C6-C9-C10 -69°; C6-C9-C10-C11 -151° | 0.00 |
| 2 | C1-C2-C4-C5 162°; C4-C5-C6-C7 85°; C5-C6-C7-O8 118°; C5-C6-C9-C10 175°; C6-C9-C10-C11 151° | 0.76 |
| 3 | C1-C2-C4-C5 -168°; C4-C5-C6-C7 155°; C5-C6-C7-O8 -24°; C5-C6-C9-C10 -64°; C6-C9-C10-C11 168° | 1.33 |
| 4 | C1-C2-C4-C5 158°; C4-C5-C6-C7 84°; C5-C6-C7-O8 122°; C5-C6-C9-C10 69°; C6-C9-C10-C11 -177° | 1.56 |
| 5 | C1-C2-C4-C5 -168°; C4-C5-C6-C7 160°; C5-C6-C7-O8 2°; C5-C6-C9-C10 159°; C6-C9-C10-C11 -166° | 3.05 |

CC(=O)/C=C/[C@@H](C=O)CF:

| conformer | shape | relative energy (kJ/mol) |
| --- | --- | --- |
| 1 | C1-C2-C4-C5 -1°; C4-C5-C6-C7 107°; C5-C6-C7-O8 118°; C5-C6-C9-F10 62° | 0.00 |
| 2 | C1-C2-C4-C5 -1°; C4-C5-C6-C7 102°; C5-C6-C7-O8 140°; C5-C6-C9-F10 -52° | 1.16 |
| 3 | C1-C2-C4-C5 -175°; C4-C5-C6-C7 111°; C5-C6-C7-O8 121°; C5-C6-C9-F10 65° | 1.92 |
| 4 | C1-C2-C4-C5 1°; C4-C5-C6-C7 116°; C5-C6-C7-O8 -145°; C5-C6-C9-F10 -61° | 3.19 |
| 5 | C1-C2-C4-C5 0°; C4-C5-C6-C7 -128°; C5-C6-C7-O8 -9°; C5-C6-C9-F10 174° | 4.18 |